## Calculated conformers (isolated molecules, atoms numbered as in the SMILES, hydrogens last, machine-learned potential, ±0.1 kcal/mol)

### Cc1cc(C(=O)O)nc(C=O)n1

conformer  shape                                                                                 energy above the lowest (kcal/mol)
1          C3-C4-C5-O6 0°; C4-C5-O7-H17 0°; N8-C9-C10-O11 0°; hydrogen bond O7-H···N8 2.01 Å     0.00
2          C3-C4-C5-O6 0°; C4-C5-O7-H17 0°; N8-C9-C10-O11 -180°; hydrogen bond O7-H···N8 2.02 Å  1.35
3          C3-C4-C5-O6 -1°; C4-C5-O7-H17 -180°; N8-C9-C10-O11 179°                               3.73
4          C3-C4-C5-O6 -180°; C4-C5-O7-H17 -180°; N8-C9-C10-O11 -180°                            4.92
5          C3-C4-C5-O6 -180°; C4-C5-O7-H17 -180°; N8-C9-C10-O11 1°                               5.82

### Cc1cc(C2CC2)nc(-c2ccccc2)n1

conformer  shape                                 energy above the lowest (kcal/mol)
1          C3-C4-C5-C6 -146°; N8-C9-C10-C11 1°   0.00
2          C3-C4-C5-C6 145°; N8-C9-C10-C11 -2°   0.38
3          C3-C4-C5-C6 -37°; N8-C9-C10-C11 176°  1.90

### Cc1cc(S)nc(C(C)(C)C)n1

conformer  shape                                  energy above the lowest (kcal/mol)
1          C3-C4-S5-H17 -180°; N6-C7-C8-C9 -118°  0.00
2          C3-C4-S5-H17 180°; N6-C7-C8-C9 66°     0.51
3          C3-C4-S5-H17 180°; N6-C7-C8-C9 165°    0.62
4          C3-C4-S5-H17 -179°; N6-C7-C8-C9 -25°   0.67

### Cc1nc(N(C)C)cc(C(C)(C)C)n1

conformer  shape                                   energy above the lowest (kcal/mol)
1          N3-C4-N5-C6 -170°; C8-C9-C10-C11 -1°    0.00
2          N3-C4-N5-C6 -170°; C8-C9-C10-C11 -165°  1.42

### Cc1nc(O)cc(N(C)C)n1

conformer  shape                               energy above the lowest (kcal/mol)
1          N3-C4-O5-H15 0°; C6-C7-N8-C9 -9°    0.00
2          N3-C4-O5-H15 180°; C6-C7-N8-C9 -9°  4.97

### Cc1nc(S)cc([N+](=O)[O-])n1

conformer  shape                                 energy above the lowest (kcal/mol)
1          N3-C4-S5-H15 0°; C6-C7-N8-O9 -180°    0.00
2          N3-C4-S5-H15 0°; C6-C7-N8-O9 -7°      0.03
3          N3-C4-S5-H15 180°; C6-C7-N8-O9 -179°  0.73